Computed isomers (gas phase, 298.15 K)

C11H15NO (±0.6 kcal/mol):

| isomer | relative enthalpy (kcal/mol) |
| --- | --- |
| O[C@@H]1CC[C@@H](c2ccncc2)CC1 | 0.0 |
| OC[C@H]1CC[C@@H](c2ccncc2)C1 | 7.7 |
| N[C@H]1CC[C@H](Oc2ccccc2)C1 | 9.0 |
| CO[C@H]1CC[C@@H](c2ccncc2)C1 | 15.2 |
| OCC[C@H]1CC[C@@H]1c1ccncc1 | 24.7 |
| N#C[C@H]1CC[C@@H](C=O)[C@H](C2CC2)C1 | 26.2 |
| NC[C@H]1CC[C@@H]1Oc1ccccc1 | 28.0 |
| COC[C@H]1C[C@H]1c1ccc(N)cc1 | 31.3 |
| COc1ccc([C@H]2C[C@@H]2CN)cc1 | 33.3 |
| COC[N@]1C[C@H]1c1ccc(C)cc1 | 40.0 |
| COC[C@H]1C[N@]1Cc1ccccc1 | 45.6 |
| CN(C)/C(=C/c1ccco1)C1CC1 | 56.8 |

C15H30OS3Si (±0.3 kcal/mol):

| isomer | relative enthalpy (kcal/mol) |
| --- | --- |
| C[Si](C)(C)[C@H]1C[C@@H](SCOC[C@@H]2CCCCCS2)CS1 | 0.0 |
| C[Si](C)(C)[C@H]1C[C@H](SCOC[C@@H]2CCCCCS2)CS1 | 1.7 |
| C[Si](C)(C)[C@H]1C[C@@H](SCOC[C@H]2CCCCCS2)CS1 | 3.1 |
| C[Si](C)(C)[C@H]1C[C@H](SCOC[C@H]2CCCCCS2)CS1 | 3.5 |

C15H12FN3O4 (±0.3 kcal/mol):

| isomer | relative enthalpy (kcal/mol) |
| --- | --- |
| COC(=O)CC(=O)/C(=C\F)NC(=O)c1ccnc2cnccc12 | 0.0 |
| COC(=O)CC(=O)/C(=C/F)NC(=O)c1ccnc2cnccc12 | 1.5 |

C14H23N5O3S2 (±0.3 kcal/mol):

| isomer | relative enthalpy (kcal/mol) |
| --- | --- |
| C#C[C@H]1CN(C(=O)[C@H]2CCCN2)[C@](S)(CN)N[C@H]([N+](=O)[O-])C[C@@H]1S | 0.0 |
| C#C[C@H]1CN(C(=O)[C@H]2CCCN2)[C@](S)(CN)N[C@@H]([N+](=O)[O-])C[C@@H]1S | 1.6 |
| C#C[C@H]1CN(C(=O)[C@H]2CCCN2)[C@](S)(CN)N[C@H]([N+](=O)[O-])C[C@H]1S | 2.0 |
| C#C[C@H]1CN(C(=O)[C@H]2CCCN2)[C@@](S)(CN)N[C@H]([N+](=O)[O-])C[C@@H]1S | 4.9 |

C8H10O3 (±0.5 kcal/mol):

| isomer | relative enthalpy (kcal/mol) |
| --- | --- |
| C=C/C=C(\C(=O)O)C(=O)CC | 0.0 |
| C=C/C=C(\C(C)=O)C(=O)OC | 11.9 |

C16H25N5O (±0.9 kcal/mol):

| isomer | relative enthalpy (kcal/mol) |
| --- | --- |
| N[C@H]1CCC[C@@H](NC(=O)Nc2cnc3c(c2)CCCCC3)N1 | 0.0 |
| NNc1ccc(NC(=O)[C@H]2CCNC[C@@H]3CCC[C@H]3C2)nc1 | 42.2 |
| C[C@H](n1cnc(C=O)c1)[C@]12CCN[C@H]1CN[C@H]1NCCC[C@H]12 | 44.2 |
| Cc1ccc([C@H](C)[C@@H](Cc2cnnnc2N)OC(C)(C)C)[nH]1 | 56.3 |
| C(=N/[C@H]1CCCCN1)/Oc1nncnc1CC1CCCCC1 | 57.8 |

C12H13ClO2 (±0.2 kcal/mol):

| isomer | relative enthalpy (kcal/mol) |
| --- | --- |
| O=C1[C@H](CCl)CC[C@H]1Oc1ccccc1 | 0.0 |
| O=C1[C@H](CCl)CC[C@@H]1Oc1ccccc1 | 0.5 |

C14H25FN4OS (±0.3 kcal/mol):

| isomer | relative enthalpy (kcal/mol) |
| --- | --- |
| NN[C@H]1S[C@H](CC(=O)C2NCCCN2)[C@H]2CCC[C@@H]2[C@@H]1F | 0.0 |
| NN[C@H]1S[C@H](CC(=O)C2NCCCN2)[C@H]2CCC[C@H]2[C@H]1F | 1.3 |
| NN[C@H]1S[C@H](CC(=O)C2NCCCN2)[C@@H]2CCC[C@@H]2[C@H]1F | 2.8 |
| NN[C@H]1S[C@@H](CC(=O)C2NCCCN2)[C@H]2CCC[C@H]2[C@H]1F | 6.7 |